**Conformers (calculated, gas phase, atoms numbered as in the SMILES, hydrogens last, from a machine-learned potential, ±0.1 kcal/mol)**

CN[C@@H]1CNC[C@@H](N(C(C)=O)[P@](C)CS(N)(=O)=O)C[C@H]1O:

conformer: shape | relative energy (kcal/mol)
- 1: C1-N2-C3-C4 -166°; C6-C7-N8-C9 71°; C7-N8-C9-C10 173°; C7-N8-P12-C13 52°; N8-P12-C14-S15 -86°; hydrogen bond N5-H···O21 2.13 Å | 0.00
- 2: C1-N2-C3-C4 51°; C6-C7-N8-C9 63°; C7-N8-C9-C10 178°; C7-N8-P12-C13 49°; N8-P12-C14-S15 -168°; hydrogen bond O21-H···N2 1.92 Å | 0.72
- 3: C1-N2-C3-C4 60°; C6-C7-N8-C9 71°; C7-N8-C9-C10 179°; C7-N8-P12-C13 33°; N8-P12-C14-S15 55°; hydrogen bond N16-H···O21 2.19 Å | 1.65
- 4: C1-N2-C3-C4 -73°; C6-C7-N8-C9 -99°; C7-N8-C9-C10 -177°; C7-N8-P12-C13 -135°; N8-P12-C14-S15 139°; hydrogen bond O21-H···N2 2.20 Å | 2.43
- 5: C1-N2-C3-C4 -77°; C6-C7-N8-C9 -141°; C7-N8-C9-C10 175°; C7-N8-P12-C13 33°; N8-P12-C14-S15 -126° | 2.53

CN[C@@H]1CNC[C@H](N(C(C)=O)[P@@](C)CS(N)(=O)=O)C[C@@H]1O:

- 1: C1-N2-C3-C4 -81°; C6-C7-N8-C9 -71°; C7-N8-C9-C10 -8°; C7-N8-P12-C13 130°; N8-P12-C14-S15 93°; hydrogen bond O21-H···N2 2.07 Å | 0.00
- 2: C1-N2-C3-C4 71°; C6-C7-N8-C9 -71°; C7-N8-C9-C10 -177°; C7-N8-P12-C13 -48°; N8-P12-C14-S15 88°; hydrogen bond O21-H···O11 1.85 Å | 2.25
- 3: C1-N2-C3-C4 -141°; C6-C7-N8-C9 156°; C7-N8-C9-C10 -179°; C7-N8-P12-C13 134°; N8-P12-C14-S15 89°; hydrogen bond N16-H···N2 1.88 Å | 4.31
- 4: C1-N2-C3-C4 -79°; C6-C7-N8-C9 -76°; C7-N8-C9-C10 -174°; C7-N8-P12-C13 136°; N8-P12-C14-S15 134°; hydrogen bond O21-H···N2 2.06 Å | 4.57
- 5: C1-N2-C3-C4 -66°; C6-C7-N8-C9 -67°; C7-N8-C9-C10 -178°; C7-N8-P12-C13 -49°; N8-P12-C14-S15 165°; hydrogen bond O21-H···N2 2.07 Å | 4.68

CC(=O)N[P@@H]CCCl:

- 1: C1-C2-N4-P5 -169°; C2-N4-P5-C6 -78°; N4-P5-C6-C7 54°; P5-C6-C7-Cl8 177° | 0.00
- 2: C1-C2-N4-P5 -175°; C2-N4-P5-C6 -61°; N4-P5-C6-C7 -76°; P5-C6-C7-Cl8 -177° | 0.52
- 3: C1-C2-N4-P5 -174°; C2-N4-P5-C6 -57°; N4-P5-C6-C7 114°; P5-C6-C7-Cl8 61° | 0.59
- 4: C1-C2-N4-P5 -173°; C2-N4-P5-C6 -61°; N4-P5-C6-C7 -172°; P5-C6-C7-Cl8 -62° | 1.21
- 5: C1-C2-N4-P5 2°; C2-N4-P5-C6 125°; N4-P5-C6-C7 -78°; P5-C6-C7-Cl8 -180° | 2.45

c1ncc2c(n1)S[C@@H]1NCCC[C@@H]1C2:

- 1: S7 on C8 axial; C14 on C13 equatorial | 0.00
- 2: S7 on C8 equatorial; C14 on C13 axial | 1.17
- 3: S7 on C8 axial; C14 on C13 equatorial | 2.26
- 4: S7 on C8 equatorial; C14 on C13 axial | 3.00
- 5: differs in other angles | 7.18

c1ncc2c(n1)S[C@@H]1NCCC[C@H]1C2:

- 1: S7 on C8 equatorial; C14 on C13 equatorial | 0.00
- 2: differs in other angles | 4.57
- 3: differs in other angles | 6.99

C#Cc1ccccc1Cc1ccccc1:

- 1: C7-C8-C9-C10 -1°; C8-C9-C10-C11 92° | 0.00
- 2: C7-C8-C9-C10 75°; C8-C9-C10-C11 69° | 0.09
- 3: C7-C8-C9-C10 105°; C8-C9-C10-C11 -45° | 0.11